Electron affinities of radicals, computed (gas phase, 298.15 K, from a machine-learned potential, ±3 kJ/mol):

radical: anion | electron affinity (kJ/mol)
- [NH]c1cocc1F: [NH-]c1cocc1F | 132.8
- C[CH]S(=O)(=O)NCN: C[CH-]S(=O)(=O)NCN | 187.8
- N#C[CH]NS(=O)(=O)c1cccc(C(N)=O)c1: N#C[CH-]NS(=O)(=O)c1cccc(C(N)=O)c1 | 253.8
- CCS(=O)(=O)[N]CN: CCS(=O)(=O)[N-]CN | 298.0
- O=C1C=C(c2ccc([N+](=O)[O-])cc2)C=C[N]1: O=c1cc(-c2ccc([N+](=O)[O-])cc2)cc[n-]1 | 309.7
- N#Cc1cccc2c1[N]C(C(N)=O)=C2: N#Cc1cccc2cc(C(N)=O)[n-]c12 | 333.1
- N#CCNS(=O)(=O)c1cccc(C([NH])=O)c1: N#CCNS(=O)(=O)c1cccc(C([NH-])=O)c1 | 351.7
- N#CC[N]S(=O)(=O)c1cccc(C(N)=O)c1: N#CC[N-]S(=O)(=O)c1cccc(C(N)=O)c1 | 396.7